Geometry (computed, gas phase, Å, at the energy minimum):

49
C16H27ClN2O2S
H -1.335 3.336 -1.826
C -0.728 -1.416 -0.213
C 0.753 -1.067 0.052
H -0.477 1.225 -0.957
H 4.101 0.073 -1.454
C 0.134 0.559 1.826
N -2.399 2.002 -0.575
H 5.024 -1.937 -2.229
H 2.816 0.582 1.201
H 0.289 0.858 2.863
C 3.949 -1.852 -2.164
O 1.962 -3.386 0.556
H -2.666 -0.576 0.180
H -1.801 0.443 -1.816
H 3.367 -2.369 -2.911
C 3.376 -1.712 -0.809
H -2.657 3.465 0.874
H -0.720 -3.578 -0.173
H 4.013 -1.713 0.061
H 2.879 -1.699 3.247
H -3.061 3.317 -3.651
C -1.522 0.878 -0.859
C -2.367 2.991 -1.646
H -2.380 1.717 -3.412
H 4.233 -0.502 2.854
H 0.459 1.395 1.199
C 3.226 -0.850 2.674
H -0.828 -1.514 -1.296
H -1.873 2.054 2.768
C -1.161 -2.756 0.387
H -0.876 -2.866 1.429
H -3.218 1.334 1.883
H -0.974 2.993 0.636
H -2.245 -2.848 0.328
C -2.981 2.494 -2.942
Cl -1.926 -0.828 2.863
H 0.752 -1.484 2.163
C 1.017 -0.655 1.506
H -3.977 2.096 -2.758
H -2.932 3.856 -1.293
C -1.353 0.337 1.590
C -2.008 2.610 0.685
H 1.057 -0.258 -0.619
C -1.629 -0.233 0.194
C 2.441 -0.265 1.771
S 1.781 -2.433 -0.502
C -2.165 1.609 1.815
N 3.370 -0.575 -1.728
O 1.259 -2.853 -1.773

Structure: C=C[C@H]1C[C@@]2(Cl)CCN(CC)C[C@H]2[C@H](C)[C@@H]1S(=O)(=O)[C@H]1CN1

46
C16H25N3O2
H 1.714 0.818 -0.588
C -2.218 0.994 -2.124
C 0.239 0.054 1.427
C 2.683 -0.482 1.815
H -3.429 -0.197 -0.841
C -2.787 2.332 1.654
C 0.452 -0.742 0.098
C -0.818 0.545 -1.791
H 1.702 1.197 -2.852
C 1.932 -0.750 -2.000
N -0.677 1.173 1.329
C -0.433 -2.866 0.862
H -1.037 -3.181 0.009
C 2.951 -0.673 0.316
H 1.547 -1.767 -2.109
H -0.307 2.097 1.192
C 1.303 0.193 -3.028
H -1.659 -0.678 -0.199
C -1.990 1.056 1.676
N -0.147 0.298 -3.069
H 2.363 -1.419 2.267
H -1.076 -2.322 1.556
C -3.369 0.558 -1.611
C 1.755 -0.278 -0.559
C 1.572 0.552 2.013
H 3.205 -1.714 0.123
H 3.807 -0.069 0.008
C -0.768 -0.647 -0.823
H -2.162 3.223 1.684
H -0.212 -0.638 2.136
N 1.258 1.169 4.541
H -3.464 2.332 2.503
O -2.489 -0.024 1.948
H -0.543 -0.537 -3.484
H -0.784 -1.551 -1.435
H 3.003 -0.799 -2.218
H -3.380 2.348 0.740
H -2.244 1.753 -2.898
C 1.397 0.900 3.425
O 0.694 -2.108 0.451
H -4.305 0.971 -1.962
H -0.039 -3.750 1.357
H 1.626 -0.097 -4.029
H 1.864 1.474 1.499
H 3.581 -0.153 2.336
H -0.310 1.407 -1.346

Structure: C=C[C@H]1C[C@@]2(OC)[C@H](CCN1)CC[C@H](C#N)[C@H]2NC(C)=O